**Acidities (computed, gas phase, 298.15 K, from a machine-learned potential, ±2 kJ/mol)**

N#CCCC(CN)C1CC1:

| ion formed | atom | deprotonation enthalpy (kJ/mol) |
| --- | --- | --- |
| N#C[CH-]CC(CN)C1CC1 | C | 1554.7 |
| N#CCCC(C[NH-])C1CC1 | N | 1603.4 |

CC#CC(C)=NO:

| ion formed | atom | deprotonation enthalpy (kJ/mol) |
| --- | --- | --- |
| CC#CC(C)=N[O-] | O | 1495.0 |

C=CCC(=O)C(C)=O:

| ion formed | atom | deprotonation enthalpy (kJ/mol) |
| --- | --- | --- |
| C=C[CH-]C(=O)C(C)=O | C | 1425.6 |
| C=CCC(=O)C([CH2-])=O | C | 1476.3 |

COC(=O)CC(=O)NCc1ccccc1:

| ion formed | atom | deprotonation enthalpy (kJ/mol) |
| --- | --- | --- |
| COC(=O)[CH-]C(=O)NCc1ccccc1 | C | 1432.7 |
| COC(=O)CC(=O)[N-]Cc1ccccc1 | N | 1469.0 |